**Calculated deprotonation enthalpies (gas phase, 298.15 K, from a machine-learned potential, ±2 kJ/mol)**

OCCC1(F)CCCC1S:

ion formed	atom	deprotonation enthalpy (kJ/mol)
OCCC1(F)CCCC1[S-]	S	1409.9

OCCC1(O)CCSCO1:

ion formed	atom	deprotonation enthalpy (kJ/mol)
[O-]C1(CCO)CCSCO1	O	1459.3